**Enthalpies of homolysis, calculated (gas phase, 298.15 K, machine-learned potential, ±0.5 kcal/mol)**

COc1cccc(C(C)=O)c1

bond: radicals formed, enthalpy of homolysis (kcal/mol)
C-O: [CH3] (methyl radical) + CC(=O)c1cccc([O])c1, 66.4
C-C: COc1cccc([C]=O)c1 + [CH3] (methyl radical), 85.1
C-H: [CH2]C(=O)c1cccc(OC)c1 + [H] (hydrogen atom), 96.7
C-H: [CH2]Oc1cccc(C(C)=O)c1 + [H] (hydrogen atom), 98.2
C-C: COc1c[c]ccc1 + C[C]=O (acetyl radical), 98.3
C-O: C[O] (methoxy radical) + CC(=O)c1c[c]ccc1, 102.6
C-H: COc1[c]c(C(C)=O)ccc1 + [H] (hydrogen atom), 112.7
C-H: COc1c[c]cc(C(C)=O)c1 + [H] (hydrogen atom), 112.8
C-H: COc1cc[c]c(C(C)=O)c1 + [H] (hydrogen atom), 112.9
C-H: COc1[c]ccc(C(C)=O)c1 + [H] (hydrogen atom), 113.5

COc1cccc(C(F)(F)F)c1

C-O: [CH3] (methyl radical) + [O]c1cccc(C(F)(F)F)c1, 67.1
C-H: [CH2]Oc1cccc(C(F)(F)F)c1 + [H] (hydrogen atom), 98.2
C-O: C[O] (methoxy radical) + FC(F)(F)c1c[c]ccc1, 102.7
C-C: COc1c[c]ccc1 + F[C](F)F, 110.6
C-H: COc1c[c]cc(C(F)(F)F)c1 + [H] (hydrogen atom), 113.2
C-H: COc1[c]ccc(C(F)(F)F)c1 + [H] (hydrogen atom), 113.3
C-H: COc1[c]c(C(F)(F)F)ccc1 + [H] (hydrogen atom), 114.1
C-H: COc1cc[c]c(C(F)(F)F)c1 + [H] (hydrogen atom), 115.2
C-F: COc1cccc([C](F)F)c1 + [F] (fluorine atom), 119.3

COc1cccc(C2CC2)c1

C-O: [CH3] (methyl radical) + [O]c1cccc(C2CC2)c1, 64.7
C-H: [CH2]Oc1cccc(C2CC2)c1 + [H] (hydrogen atom), 97.4
C-H: COc1cccc([C]2CC2)c1 + [H] (hydrogen atom), 97.5
C-O: C[O] (methoxy radical) + [c]1cccc(C2CC2)c1, 101.6
C-H: COc1cccc(C2[CH]C2)c1 + [H] (hydrogen atom), 108.2
C-H: COc1c[c]cc(C2CC2)c1 + [H] (hydrogen atom), 112.2
C-C: COc1c[c]ccc1 + [CH]1CC1, 112.3
C-H: COc1[c]c(C2CC2)ccc1 + [H] (hydrogen atom), 112.8
C-H: COc1[c]ccc(C2CC2)c1 + [H] (hydrogen atom), 112.9
C-H: COc1cc[c]c(C2CC2)c1 + [H] (hydrogen atom), 113.0